## Computed enthalpies of isomers of C6H9NO (isolated molecules, 298.15 K, ±1.5 kJ/mol)

isomer: enthalpy above the lowest of these (kJ/mol)
CC(=O)[C@@H](C)CC#N: 0
N#CC[C@@H]1C[C@H]1CO: 107
CC(=O)N[C@H]1[C@@H]2C[C@@H]21: 168
C=CC(=N)C[C@@H]1CO1: 195
C=CN1C[C@@H]1[C@@H]1CO1: 294